# Computed conformers (gas phase, atoms numbered as in the SMILES, hydrogens last, from a machine-learned potential, ±0.1 kcal/mol)

## CC(=O)N(C)[C@@H]1OCC[C@](C)(CN)[C@@H]1N(C)C

conformer: shape | energy above the lowest (kcal/mol)
- 1: C1-C2-N4-C5 1°; C2-N4-C6-O7 -160°; C9-C10-C12-N13 -178°; C10-C12-N13-H34 61°; C10-C14-N15-C16 -75°; N4 on C6 equatorial; C11 on C10 axial; C12 on C10 equatorial; N15 on C14 axial | 0.00
- 2: C1-C2-N4-C5 -9°; C2-N4-C6-O7 -152°; C9-C10-C12-N13 174°; C10-C12-N13-H34 -76°; C10-C14-N15-C16 -52°; N4 on C6 equatorial; C11 on C10 axial; C12 on C10 equatorial; N15 on C14 axial | 0.34
- 3: C1-C2-N4-C5 9°; C2-N4-C6-O7 -161°; C9-C10-C12-N13 -49°; C10-C12-N13-H34 65°; C10-C14-N15-C16 -85°; N4 on C6 equatorial; C11 on C10 axial; C12 on C10 equatorial; N15 on C14 axial; hydrogen bond N13-H···N15 2.25 Å | 1.93
- 4: C1-C2-N4-C5 1°; C2-N4-C6-O7 -160°; C9-C10-C12-N13 60°; C10-C12-N13-H34 -79°; C10-C14-N15-C16 -75°; N4 on C6 equatorial; C11 on C10 axial; C12 on C10 equatorial; N15 on C14 axial | 2.06
- 5: C1-C2-N4-C5 1°; C2-N4-C6-O7 -159°; C9-C10-C12-N13 61°; C10-C12-N13-H34 -60°; C10-C14-N15-C16 -75°; N4 on C6 equatorial; C11 on C10 axial; C12 on C10 equatorial; N15 on C14 axial | 2.11

## CC(=O)N(C)c1c([C@@H](CCO)Cc2ccccn2)noc1C(C)C

- 1: C1-C2-N4-C5 174°; C2-N4-C6-C7 83°; C6-C7-C8-C9 93°; C7-C8-C9-C10 -165°; C8-C9-C10-O11 57°; hydrogen bond O11-H···N18 2.04 Å | 0.00
- 2: C1-C2-N4-C5 172°; C2-N4-C6-C7 79°; C6-C7-C8-C9 92°; C7-C8-C9-C10 -161°; C8-C9-C10-O11 63° | 0.64
- 3: C1-C2-N4-C5 -178°; C2-N4-C6-C7 100°; C6-C7-C8-C9 113°; C7-C8-C9-C10 72°; C8-C9-C10-O11 -79°; hydrogen bond O11-H···N19 1.98 Å | 1.13
- 4: C1-C2-N4-C5 177°; C2-N4-C6-C7 85°; C6-C7-C8-C9 93°; C7-C8-C9-C10 68°; C8-C9-C10-O11 -73°; hydrogen bond O11-H···N19 2.10 Å | 1.42
- 5: C1-C2-N4-C5 -3°; C2-N4-C6-C7 96°; C6-C7-C8-C9 160°; C7-C8-C9-C10 -78°; C8-C9-C10-O11 51°; hydrogen bond O11-H···N19 2.29 Å | 1.61

## CC(=O)N(C)c1c(C(F)F)cc(N(C)N)cc1S(C)(=O)=O

- 1: C1-C2-N4-C5 -2°; C2-N4-C6-C7 82°; C6-C7-C8-F9 -173°; C11-C12-N13-C14 -15°; C12-N13-N15-H33 97° | 0.00
- 2: C1-C2-N4-C5 -12°; C2-N4-C6-C7 -110°; C6-C7-C8-F9 82°; C11-C12-N13-C14 -165°; C12-N13-N15-H33 -41° | 1.27
- 3: C1-C2-N4-C5 175°; C2-N4-C6-C7 75°; C6-C7-C8-F9 132°; C11-C12-N13-C14 15°; C12-N13-N15-H33 -41° | 1.66
- 4: C1-C2-N4-C5 173°; C2-N4-C6-C7 90°; C6-C7-C8-F9 90°; C11-C12-N13-C14 -165°; C12-N13-N15-H33 148° | 2.31
- 5: C1-C2-N4-C5 -178°; C2-N4-C6-C7 93°; C6-C7-C8-F9 150°; C11-C12-N13-C14 -17°; C12-N13-N15-H33 94° | 3.34

## CC(=O)N(C)c1cnnc(S)n1

- 1: C1-C2-N4-C5 0°; C2-N4-C6-C7 0°; N9-C10-S11-H20 0° | 0.00
- 2: C1-C2-N4-C5 170°; C2-N4-C6-C7 159°; N9-C10-S11-H20 -1° | 0.77
- 3: C1-C2-N4-C5 0°; C2-N4-C6-C7 0°; N9-C10-S11-H20 -179° | 0.98
- 4: C1-C2-N4-C5 180°; C2-N4-C6-C7 -179°; N9-C10-S11-H20 0° | 1.05
- 5: C1-C2-N4-C5 166°; C2-N4-C6-C7 -37°; N9-C10-S11-H20 -1° | 1.61

## CC(=O)N(C)c1nc2onnc2c(F)c1Br

- 1: C1-C2-N4-C5 -180°; C2-N4-C6-N7 48° | 0.00
- 2: C1-C2-N4-C5 -23°; C2-N4-C6-N7 118° | 0.27
- 3: C1-C2-N4-C5 166°; C2-N4-C6-N7 111° | 1.00

## CC(=O)N(C)c1nncc(NC[C@@H]2CCCCC[C@H]3N[C@@H]23)c1Cl

- 1: C1-C2-N4-C5 176°; C2-N4-C6-N7 91°; C9-C10-N11-C12 -6°; C10-N11-C12-C13 -178°; N11-C12-C13-C14 -176°; hydrogen bond N11-H···N20 2.15 Å | 0.00
- 2: C1-C2-N4-C5 178°; C2-N4-C6-N7 93°; C9-C10-N11-C12 25°; C10-N11-C12-C13 62°; N11-C12-C13-C14 -175° | 1.36
- 3: C1-C2-N4-C5 -178°; C2-N4-C6-N7 -52°; C9-C10-N11-C12 18°; C10-N11-C12-C13 68°; N11-C12-C13-C14 -176° | 2.14
- 4: C1-C2-N4-C5 -178°; C2-N4-C6-N7 -52°; C9-C10-N11-C12 12°; C10-N11-C12-C13 -178°; N11-C12-C13-C14 65° | 2.91
- 5: C1-C2-N4-C5 -18°; C2-N4-C6-N7 118°; C9-C10-N11-C12 23°; C10-N11-C12-C13 63°; N11-C12-C13-C14 179° | 2.94